Conformers (calculated, isolated molecules, atoms numbered as in the SMILES, hydrogens last, ±0.4 kJ/mol)

C(#Cn1ncnn1)c1cccs1

conformer: shape | relative energy (kJ/mol)
- 1: differs in other angles | 0.0
- 2: differs in other angles | 0.2

C=CCS/C=C/CN

- 1: C1-C2-C3-S4 -116°; C2-C3-S4-C5 65°; C3-S4-C5-C6 -145°; C5-C6-C7-N8 -119°; C6-C7-N8-H18 52° | 0.0
- 2: C1-C2-C3-S4 117°; C2-C3-S4-C5 -64°; C3-S4-C5-C6 157°; C5-C6-C7-N8 -112°; C6-C7-N8-H18 52° | 1.0
- 3: C1-C2-C3-S4 -117°; C2-C3-S4-C5 65°; C3-S4-C5-C6 -177°; C5-C6-C7-N8 -117°; C6-C7-N8-H18 -64° | 1.1
- 4: C1-C2-C3-S4 -117°; C2-C3-S4-C5 65°; C3-S4-C5-C6 -179°; C5-C6-C7-N8 -123°; C6-C7-N8-H18 -177° | 1.4
- 5: C1-C2-C3-S4 -120°; C2-C3-S4-C5 -72°; C3-S4-C5-C6 143°; C5-C6-C7-N8 -113°; C6-C7-N8-H18 53° | 4.5

C=CCS/C=C\CN

- 1: C1-C2-C3-S4 117°; C2-C3-S4-C5 -65°; C3-S4-C5-C6 158°; C5-C6-C7-N8 -135°; C6-C7-N8-H18 66° | 0.0
- 2: C1-C2-C3-S4 -117°; C2-C3-S4-C5 65°; C3-S4-C5-C6 153°; C5-C6-C7-N8 -128°; C6-C7-N8-H18 -62° | 0.4
- 3: C1-C2-C3-S4 -2°; C2-C3-S4-C5 -71°; C3-S4-C5-C6 160°; C5-C6-C7-N8 -139°; C6-C7-N8-H18 -176° | 4.0
- 4: C1-C2-C3-S4 -120°; C2-C3-S4-C5 66°; C3-S4-C5-C6 176°; C5-C6-C7-N8 3°; C6-C7-N8-H18 -60° | 6.0
- 5: C1-C2-C3-S4 3°; C2-C3-S4-C5 71°; C3-S4-C5-C6 177°; C5-C6-C7-N8 -113°; C6-C7-N8-H18 55° | 6.1

O[C@H](c1ccccc1)c1ccc2nccc(C(F)F)c2c1

- 1: H22-O1-C2-C3 -46°; O1-C2-C3-C4 -57°; O1-C2-C9-C10 -171°; C15-C16-C17-F18 5° | 0.0
- 2: H22-O1-C2-C3 -43°; O1-C2-C3-C4 -59°; O1-C2-C9-C10 -167°; C15-C16-C17-F18 5° | 0.1
- 3: H22-O1-C2-C3 -49°; O1-C2-C3-C4 -60°; O1-C2-C9-C10 179°; C15-C16-C17-F18 111° | 1.1
- 4: H22-O1-C2-C3 -55°; O1-C2-C3-C4 -42°; O1-C2-C9-C10 -39°; C15-C16-C17-F18 4° | 2.5
- 5: H22-O1-C2-C3 -46°; O1-C2-C3-C4 -65°; O1-C2-C9-C10 -177°; C15-C16-C17-F18 -120° | 2.9

O=C1OC[C@H](O)[C@@H]1CO

- 1: C4-C5-O6-H13 -117°; C5-C7-C8-O9 -65°; C7-C8-O9-H17 -72°; hydrogen bond O6-H···O9 1.90 Å | 0.0
- 2: C4-C5-O6-H13 -178°; C5-C7-C8-O9 49°; C7-C8-O9-H17 172°; hydrogen bond O6-H···O9 2.24 Å | 8.1
- 3: C4-C5-O6-H13 -60°; C5-C7-C8-O9 -50°; C7-C8-O9-H17 -164°; hydrogen bond O6-H···O9 2.09 Å | 10.2
- 4: C4-C5-O6-H13 68°; C5-C7-C8-O9 176°; C7-C8-O9-H17 59°; hydrogen bond O9-H···O1 2.15 Å | 10.5
- 5: C4-C5-O6-H13 -178°; C5-C7-C8-O9 177°; C7-C8-O9-H17 57°; hydrogen bond O9-H···O1 2.11 Å | 10.6

CC(=O)NCSSCC(=O)O

- 1: C1-C2-N4-C5 167°; C2-N4-C5-S6 -92°; N4-C5-S6-S7 44°; C5-S6-S7-C8 79°; S6-S7-C8-C9 -163°; hydrogen bond O11-H···O3 1.76 Å | 0.0
- 2: C1-C2-N4-C5 173°; C2-N4-C5-S6 -85°; N4-C5-S6-S7 -42°; C5-S6-S7-C8 -83°; S6-S7-C8-C9 83°; hydrogen bond N4-H···O10 2.26 Å | 4.0
- 3: C1-C2-N4-C5 -179°; C2-N4-C5-S6 95°; N4-C5-S6-S7 -166°; C5-S6-S7-C8 89°; S6-S7-C8-C9 -53°; hydrogen bond O11-H···O3 1.88 Å | 5.6
- 4: C1-C2-N4-C5 -7°; C2-N4-C5-S6 -127°; N4-C5-S6-S7 79°; C5-S6-S7-C8 -91°; S6-S7-C8-C9 80°; hydrogen bond O11-H···O3 1.93 Å | 5.9
- 5: C1-C2-N4-C5 -174°; C2-N4-C5-S6 121°; N4-C5-S6-S7 -65°; C5-S6-S7-C8 81°; S6-S7-C8-C9 31°; hydrogen bond N4-H···O10 2.18 Å | 5.9